Reaction enthalpies from bond strengths, computed (gas phase, 298.15 K, bond dissociation enthalpies in kcal/mol, from a machine-learned potential, ±0.5 kcal/mol)

CSc1ncc([N+](=O)[O-])cn1 + N -> N[N+](=O)[O-] + CSc1ncccn1: ΔH 13.1 kcal/mol
  broken: N-C in CSc1ncc([N+](=O)[O-])cn1 72.5, N-H in N 107.2
  formed: N-N in N[N+](=O)[O-] 51.5, C-H in CSc1ncccn1 115.1

Cc1cnc(C#N)nc1 + Cl -> Cc1cnc(Cl)nc1 + C#N: ΔH 8.7 kcal/mol
  broken: C-C in Cc1cnc(C#N)nc1 125.7, Cl-H in Cl 103.0
  formed: C-Cl in Cc1cnc(Cl)nc1 93.7, C-H in C#N 126.3